Conformers, computed (isolated molecules, atoms numbered as in the SMILES, hydrogens last, from a machine-learned potential, ±0.4 kJ/mol)

O=C=C(C=O)CC=O:

conformer	shape	relative energy (kJ/mol)
1	C2-C3-C4-O5 180°; C2-C3-C6-C7 0°; C3-C6-C7-O8 0°	0.00
2	C2-C3-C4-O5 177°; C2-C3-C6-C7 -86°; C3-C6-C7-O8 14°	12.10
3	C2-C3-C4-O5 -179°; C2-C3-C6-C7 97°; C3-C6-C7-O8 -132°	13.86
4	C2-C3-C4-O5 -1°; C2-C3-C6-C7 -115°; C3-C6-C7-O8 -3°	24.30

O=C=C(C=O)Cc1ccc(Cl)cc1:

conformer	shape	relative energy (kJ/mol)
1	C2-C3-C4-O5 180°; C2-C3-C6-C7 -93°; C3-C6-C7-C8 96°	0.00
2	C2-C3-C4-O5 -180°; C2-C3-C6-C7 -1°; C3-C6-C7-C8 -89°	0.64
3	C2-C3-C4-O5 0°; C2-C3-C6-C7 -115°; C3-C6-C7-C8 -140°	12.04
4	C2-C3-C4-O5 0°; C2-C3-C6-C7 -65°; C3-C6-C7-C8 139°	13.54

O=C=C(CBr)CC(=O)O:

conformer	shape	relative energy (kJ/mol)
1	C2-C3-C4-Br5 -111°; C2-C3-C6-C7 -118°; C3-C6-C7-O8 -3°; C6-C7-O9-H14 179°	0.00
2	C2-C3-C4-Br5 107°; C2-C3-C6-C7 -66°; C3-C6-C7-O8 31°; C6-C7-O9-H14 -177°	7.76
3	C2-C3-C4-Br5 12°; C2-C3-C6-C7 114°; C3-C6-C7-O8 4°; C6-C7-O9-H14 -179°	13.69
4	C2-C3-C4-Br5 109°; C2-C3-C6-C7 -61°; C3-C6-C7-O8 130°; C6-C7-O9-H14 0°	20.83